**Geometry of C#Cc1ccc(N(C)CS(N)(=O)=O)c(CCc2nnns2)c1, C13H15N5O2S2 (calculated, gas phase, Å, at the energy minimum)**

Rotational constants (GHz): 0.354, 0.192, 0.152

37
C#Cc1ccc(N(C)CS(N)(=O)=O)c(CCc2nnns2)c1
O 0.9633 -1.1800 2.8198
S 1.7103 0.0332 2.9551
N -2.5340 -3.5783 -0.7934
N -1.2374 -3.3774 -1.1336
N 1.2478 0.8688 0.5015
H -0.7214 2.6951 0.4667
H 3.2997 1.2665 0.5920
N 1.3716 0.6697 4.4304
H 1.1759 -1.8414 0.5722
C -0.5989 -2.6829 -0.2223
C -1.9246 1.9579 -1.1362
H 0.7946 -1.7151 -2.4499
C 0.0052 -0.0691 -1.3764
C 0.8223 -2.2540 -0.3675
C 2.4477 1.5096 -0.0377
H 2.2121 0.9117 4.9347
O 3.1274 0.0557 2.7733
C 0.9719 -1.2188 -1.4966
H -2.6651 2.7393 -1.0473
H 1.3857 2.2222 2.1513
N -2.9038 -3.0670 0.3198
H -1.2111 -0.7851 -2.9838
H 1.4222 -3.1313 -0.6077
C -1.0920 -0.0170 -2.2314
C -2.0642 0.9815 -2.1234
C -3.1860 0.9984 -3.0100
H 0.7511 0.0744 4.9592
C -4.1326 1.0130 -3.7584
H -0.0869 1.2205 2.0830
H 2.6343 1.1386 -1.0417
C -0.8310 1.9237 -0.2843
H 2.0043 -0.8718 -1.4929
H 2.3300 2.5991 -0.0899
H -4.9666 1.0195 -4.4150
C 0.9778 1.2480 1.8614
S -1.6273 -2.2730 1.0634
C 0.1275 0.9154 -0.3845